Calculated reaction enthalpies from bond strengths (gas phase, 298.15 K, bond dissociation enthalpies in kJ/mol, machine-learned potential, ±1.7 kJ/mol)

CC(N)F + Br → NC(F)Br + C
Broken: C-C in CC(N)F 388, Br-H in Br 365
Formed: C-Br in NC(F)Br 287, C-H in C 438
ΔH = 753 - 725 = 28 kJ/mol